Geometry and vibrations, computed (gas phase, Å, at the energy minimum):

**C1CS[C@H]2C[C@@H]3CC[C@H]3C[C@@H]2CS1, C11H18S2**

31
C11H18S2
C 0.5882 3.2787 -0.6403
C 0.4041 3.4032 0.8601
S 0.6587 1.8621 1.8026
C 0.4250 0.5208 0.6032
C 1.0338 -0.7399 1.2745
C 0.3684 -1.9491 0.6469
C 0.9934 -3.2968 0.2270
C 0.0313 -3.2564 -0.9952
C 0.0157 -1.7221 -0.8185
C -1.1313 -0.7460 -0.9814
C -1.0323 0.3117 0.1519
C -1.7006 1.6173 -0.2592
S -0.8424 2.5811 -1.5295
H 0.7151 4.2747 -1.0642
H 1.4857 2.7051 -0.8666
H -0.5770 3.8182 1.0867
H 1.1539 4.0906 1.2513
H 1.0188 0.7601 -0.2796
H 2.1118 -0.7397 1.1059
H 0.8733 -0.7049 2.3545
H -0.5629 -2.1757 1.1750
H 2.0282 -3.1694 -0.0924
H 0.9241 -4.1367 0.9142
H -0.9351 -3.6926 -0.7403
H 0.3787 -3.6660 -1.9406
H 0.9091 -1.3320 -1.3164
H -2.0943 -1.2562 -0.8990
H -1.1023 -0.2444 -1.9505
H -1.5857 -0.0542 1.0234
H -2.6719 1.4083 -0.7110
H -1.8815 2.2501 0.6075

Harmonic vibrations (cm^-1): 67, 85, 140, 164, 213, 230, 239, 278, 303, 317, 334, 364, 422, 447, 494, 508, 573, 637, 655, 679, 705, 761, 794, 830, 844, 884, 905, 918, 924, 936, 953, 957, 1013, 1032, 1050, 1056, 1090, 1102, 1128, 1138, 1145, 1146, 1173, 1206, 1211, 1228, 1235, 1244, 1254, 1261, 1278, 1286, 1298, 1308, 1316, 1320, 1329, 1346, 1356, 1381, 1399, 1417, 1460, 1488, 1492, 1492, 1493, 1496, 1509, 3007, 3015, 3026, 3029, 3034, 3052, 3056, 3057, 3058, 3059, 3066, 3081, 3089, 3100, 3106, 3112, 3119, 3130
Zero-point energy: 717 kJ/mol
Entropy at 298.15 K (vibrations below 60 cm^-1 counted as 60): 449.5 J/(mol K)
Rotational constants (GHz): 1.136, 0.442, 0.356

**C[C@H](N)CCC(F)(F)F, C5H10F3N**

19
C5H10F3N
C 1.2332 -2.0573 -0.2212
C 0.4018 -0.9999 0.4941
N -0.9093 -1.4792 0.9340
C 0.2090 0.2242 -0.3920
C -0.4994 1.3549 0.3379
C -0.6734 2.5744 -0.5173
F 0.5017 3.0727 -0.9327
F -1.2996 3.5558 0.1449
F -1.3967 2.3209 -1.6182
H 0.7254 -2.3843 -1.1304
H 2.2138 -1.6713 -0.5008
H 1.3792 -2.9288 0.4164
H 0.9355 -0.6847 1.3952
H -1.4171 -1.8506 0.1387
H -0.8003 -2.2467 1.5843
H -0.3691 -0.0648 -1.2739
H 1.1820 0.5651 -0.7476
H 0.0676 1.6620 1.2168
H -1.4843 1.0378 0.6720

Harmonic vibrations (cm^-1): 36, 72, 122, 148, 234, 250, 256, 307, 362, 422, 450, 476, 544, 572, 662, 786, 843, 864, 898, 962, 967, 1037, 1073, 1090, 1127, 1175, 1206, 1239, 1282, 1306, 1327, 1352, 1385, 1412, 1415, 1436, 1486, 1499, 1502, 1508, 1658, 3025, 3026, 3040, 3076, 3090, 3105, 3112, 3141, 3483, 3572
Zero-point energy: 409 kJ/mol
Entropy at 298.15 K (vibrations below 60 cm^-1 counted as 60): 409.4 J/(mol K)
Rotational constants (GHz): 3.278, 0.736, 0.690

**CC(=O)/C(C)=C/P(C)C, C7H13OP**

22
C7H13OP
C 1.4360 0.8766 2.5042
C 1.1425 -0.5341 2.0520
O 1.6581 -1.4829 2.6131
C 0.2167 -0.7699 0.9056
C -0.0434 -2.2068 0.5703
C -0.3134 0.2624 0.2244
P -1.4386 0.0972 -1.1924
C -0.2396 -0.4216 -2.4894
C -1.5997 1.8738 -1.6265
H 2.0852 0.8276 3.3723
H 0.5177 1.4023 2.7622
H 1.9308 1.4395 1.7137
H 0.8233 -2.6511 0.0797
H -0.9068 -2.3044 -0.0863
H -0.2142 -2.7792 1.4794
H -0.0829 1.2733 0.5455
H 0.6247 0.2410 -2.5315
H 0.0988 -1.4364 -2.2884
H -0.7446 -0.4169 -3.4550
H -2.1449 1.9638 -2.5651
H -0.6300 2.3617 -1.7323
H -2.1757 2.3842 -0.8557

Harmonic vibrations (cm^-1): 42, 70, 103, 122, 157, 162, 192, 202, 239, 247, 280, 293, 363, 431, 446, 593, 598, 684, 729, 743, 798, 830, 836, 897, 927, 944, 970, 1031, 1034, 1069, 1119, 1250, 1315, 1329, 1357, 1398, 1422, 1467, 1468, 1478, 1480, 1482, 1484, 1487, 1490, 1644, 1726, 3029, 3032, 3041, 3051, 3110, 3118, 3120, 3124, 3129, 3133, 3135, 3145, 3165
Zero-point energy: 483 kJ/mol
Entropy at 298.15 K (vibrations below 60 cm^-1 counted as 60): 452.3 J/(mol K)
Rotational constants (GHz): 2.465, 0.737, 0.622